**Tautomeric equilibria (calculated, gas phase, 298.15 K, machine-learned potential, ±0.5 kcal/mol)**

tautomer A: tautomer B | ΔH (A to B) (kcal/mol) | ΔG (A to B) (kcal/mol) | B at equilibrium (%)
C#CN1CCN(C(N)=O)CC1: C#CN1CCN(C(=N)O)CC1 | 15.4 | 15.6 | <1
C#CN1CCN(NC(C)=O)CC1: C#CN1CCN(NC(=C)O)CC1 | 21.2 | 22.2 | <1
C#CN1CCN(NC(C)=O)CC1: C#CN1CCN(N=C(C)O)CC1 | 4.0 | 4.7 | <1
C#CN1CCN(OC(C)=O)CC1: C#CN1CCN(OC(=C)O)CC1 | 23.0 | 23.8 | <1